# Dissociation curves (calculated, isolated molecules, molecules kept rigid in the shapes that they have in contact, zero with the same shapes far apart, from a machine-learned potential, ±0.1 kcal/mol)

## OC[C@@H]1C=N1 and toluene, Cc1ccccc1, C···C

| distance (Å) | interaction energy (kcal/mol) |
| --- | --- |
| 2.86 | -2.7 |
| 3.06 | -5.0 |
| 3.26 | -5.5 |
| 3.46 | -5.2 |
| 3.66 | -4.6 |
| 3.96 | -3.6 |
| 4.26 | -2.7 |
| 4.76 | -1.6 |
| 5.26 | -1.0 |
| 6.26 | -0.4 |
| 7.26 | -0.2 |
| 9.26 | 0.0 |

## CCC(Br)Br and acetamide, CC(N)=O, Br···H

| distance (Å) | interaction energy (kcal/mol) |
| --- | --- |
| 2.28 | -3.2 |
| 2.48 | -6.4 |
| 2.68 | -7.1 |
| 2.88 | -6.7 |
| 3.08 | -5.9 |
| 3.38 | -4.6 |
| 3.68 | -3.5 |
| 4.18 | -2.3 |
| 4.68 | -1.5 |
| 5.68 | -0.7 |
| 6.68 | -0.4 |
| 8.68 | -0.2 |

## ethylene, C=C and acetonitrile, CC#N, C···C

| distance (Å) | interaction energy (kcal/mol) |
| --- | --- |
| 3.14 | -1.2 |
| 3.34 | -2.2 |
| 3.54 | -2.4 |
| 3.74 | -2.3 |
| 3.94 | -2.0 |
| 4.24 | -1.6 |
| 4.54 | -1.2 |
| 5.04 | -0.7 |
| 5.54 | -0.5 |
| 6.54 | -0.2 |
| 7.54 | -0.1 |
| 9.54 | 0.0 |

## O=[N+]([O-])[C@@H]1C=N1 and fluoromethane, CF, C···F

| distance (Å) | interaction energy (kcal/mol) |
| --- | --- |
| 2.57 | -2.5 |
| 2.77 | -4.7 |
| 2.97 | -5.2 |
| 3.17 | -5.0 |
| 3.37 | -4.4 |
| 3.67 | -3.5 |
| 3.97 | -2.7 |
| 4.47 | -1.8 |
| 4.97 | -1.2 |
| 5.97 | -0.5 |
| 6.97 | -0.3 |
| 8.97 | -0.1 |